# Computed bond strengths (gas phase, 298.15 K, ±0.4 kcal/mol)

## CP(C)CN=[N+]=[N-]

bond: radicals formed | bond dissociation enthalpy (kcal/mol)
- C-P: methyl radical, [CH3] + C[P]CN=[N+]=[N-] | 76.1
- C-P: C[P]C + [CH2]N=[N+]=[N-] | 63.7
- C-N: [CH2]P(C)C + [N]=[N+]=[N-] | 66.0
- C-H: [CH2]P(C)CN=[N+]=[N-] + hydrogen atom, [H] | 98.6
- C-H: CP(C)[CH]N=[N+]=[N-] + hydrogen atom, [H] | 88.9

## CS(=O)(=O)CN=[N+]=[N-]

- C-S: methyl radical, [CH3] + [N-]=[N+]=NC[S](=O)=O | 72.1
- C-S: C[S](=O)=O + [CH2]N=[N+]=[N-] | 61.3
- C-N: [CH2]S(C)(=O)=O + [N]=[N+]=[N-] | 72.8
- C-H: [CH2]S(=O)(=O)CN=[N+]=[N-] + hydrogen atom, [H] | 104.8
- C-H: CS(=O)(=O)[CH]N=[N+]=[N-] + hydrogen atom, [H] | 92.4

## CS(=O)CN=[N+]=[N-]

- C-S: methyl radical, [CH3] + [N-]=[N+]=NC[S]=O | 56.1
- C-S: C[S]=O + [CH2]N=[N+]=[N-] | 44.6
- C-N: [CH2]S(C)=O + [N]=[N+]=[N-] | 70.9
- C-H: [CH2]S(=O)CN=[N+]=[N-] + hydrogen atom, [H] | 102.1
- C-H: CS(=O)[CH]N=[N+]=[N-] + hydrogen atom, [H] | 92.0

## CSCN=[N+]=[N-]

- C-S: methyl radical, [CH3] + [N-]=[N+]=NC[S] | 75.0
- C-S: C[S] + [CH2]N=[N+]=[N-] | 65.1
- C-N: [CH2]SC + [N]=[N+]=[N-] | 64.9
- C-H: [CH2]SCN=[N+]=[N-] + hydrogen atom, [H] | 95.1
- C-H: CS[CH]N=[N+]=[N-] + hydrogen atom, [H] | 89.5